Calculated positions (Å) and forces (eV/Å, ±0.009), distorted molecules. Atoms in the order of the SMILES, hydrogens last

## C=C[C@@H](CN)C[C@@H](C=C)C(C)=O

Energy above the relaxed shape: 0.538 eV

atom x y z Fx Fy Fz
C1 -0.689 -2.579 -0.097 0.034 0.026 -0.313
C2 0.221 -1.681 -0.476 0.549 0.526 -3.448
C3 1.053 -0.867 0.468 0.081 0.085 -0.255
C4 2.526 -1.243 0.327 0.032 0.001 0.022
N5 2.742 -2.622 0.752 0.013 -0.010 0.008
C6 0.878 0.637 0.240 0.021 -0.016 0.008
C7 -0.570 1.112 0.370 -0.030 -0.016 -0.002
C8 -0.616 2.585 0.698 0.000 0.033 0.011
C9 -0.912 3.569 -0.150 0.001 -0.034 0.010
C10 -1.389 0.851 -0.887 0.007 0.014 -0.034
C11 -2.858 0.602 -0.683 -0.013 0.011 0.031
O12 -0.889 0.880 -1.991 -0.018 0.027 0.021
H13 -0.883 -2.769 0.950 0.025 0.035 0.037
H14 -1.256 -3.147 -0.822 -0.005 -0.008 0.018
H15 0.429 -1.474 -1.745 -0.631 -0.641 3.955
H16 0.748 -1.110 1.491 -0.034 -0.030 -0.015
H17 3.119 -0.593 0.973 -0.012 -0.008 -0.002
H18 2.836 -1.044 -0.707 -0.013 0.003 -0.011
H19 2.194 -3.249 0.176 -0.003 0.004 -0.009
H20 3.712 -2.882 0.632 -0.023 0.009 0.003
H21 1.238 0.919 -0.751 -0.007 -0.014 0.004
H22 1.492 1.169 0.970 0.002 0.006 0.013
H23 -1.050 0.574 1.195 0.013 0.010 -0.010
H24 -0.341 2.833 1.718 -0.003 -0.008 -0.012
H25 -1.174 3.379 -1.182 0.000 0.000 -0.008
H26 -0.887 4.599 0.175 0.001 0.016 0.003
H27 -3.382 0.642 -1.633 -0.002 -0.003 -0.007
H28 -2.981 -0.387 -0.238 0.002 -0.002 0.000
H29 -3.273 1.332 0.013 0.010 -0.015 -0.018

Bond to hydrogen, length, relaxed length, force on H away from its neighbour:
C1–H13 1.082 1.082 0.025
C1–H14 1.082 1.082 -0.005
C2–H15 1.302 1.086 -4.056
C3–H16 1.095 1.095 0.002
C4–H17 1.092 1.092 -0.012
C4–H18 1.098 1.098 0.007
N5–H19 1.013 1.013 0.004
N5–H20 1.011 1.011 -0.025
C6–H21 1.091 1.091 -0.010
C6–H22 1.092 1.092 0.013
C7–H23 1.096 1.096 -0.018
C8–H24 1.085 1.085 -0.014
C9–H25 1.082 1.082 0.008
C9–H26 1.080 1.080 0.016
C11–H27 1.086 1.086 0.007
C11–H28 1.091 1.091 0.002
C11–H29 1.091 1.091 -0.025

## CC(C)/C=C/C(=O)CN

Energy above the relaxed shape: 5.912 eV

atom x y z Fx Fy Fz
C1 -2.480 0.043 1.520 -2.596 2.392 -7.267
C2 -2.009 -0.220 -0.118 7.184 -3.695 8.853
C3 -2.501 0.665 -1.003 -0.198 2.898 -6.384
C4 -0.361 -0.241 0.004 -3.301 5.157 -0.287
C5 0.539 -1.128 -0.348 -8.139 -0.760 0.853
C6 1.797 -0.964 -0.229 13.315 0.515 -1.990
O7 2.572 -1.880 -0.664 -1.290 0.918 1.136
C8 2.601 0.342 0.083 -3.051 4.083 -1.934
N9 4.077 0.481 -0.162 -4.775 2.131 16.295
H10 -3.527 -0.248 1.396 -0.248 0.874 0.538
H11 -2.101 -0.663 2.054 2.961 -3.815 3.610
H12 -2.269 1.072 1.723 -0.121 0.290 0.576
H13 -1.958 -1.265 -0.193 -2.018 -1.606 -1.064
H14 -2.027 0.436 -2.047 -1.066 0.332 1.434
H15 -2.210 1.728 -0.870 -0.699 -0.598 0.446
H16 -3.534 0.421 -1.062 -1.247 0.919 -0.478
H17 -0.060 0.835 0.197 0.230 -1.303 0.090
H18 0.262 -2.103 -0.538 -0.772 -1.983 -0.785
H19 2.156 1.296 -0.558 0.567 -2.613 0.550
H20 2.089 0.794 0.979 1.848 -0.646 0.269
H21 4.277 0.171 -0.920 3.023 -5.291 -11.475
H22 4.372 -0.201 0.673 0.392 1.798 -2.983

Bond to hydrogen, length, relaxed length, force on H away from its neighbour:
C1–H10 1.094 1.090 -0.056
C1–H11 0.963 1.089 5.964
C1–H12 1.070 1.092 0.364
C2–H13 1.049 1.092 1.578
C3–H14 1.169 1.089 -1.778
C3–H15 1.110 1.091 -0.702
C3–H16 1.063 1.090 1.027
C4–H17 1.134 1.087 -1.160
C5–H18 1.031 1.083 2.227
C8–H19 1.232 1.092 -2.513
C8–H20 1.127 1.092 -0.885
N9–H21 0.843 1.012 12.981
N9–H22 1.118 1.012 -3.222